**Bond lengths and angles, computed (gas phase, atoms numbered as in the SMILES, hydrogens last)**

CC[C@@H]1CNC[C@H](Nc2nc(C(C)(C)C)cs2)[C@H]1CNCCO

bond,length (Å)
C1-C2,1.525
C2-C3,1.529
C3-C4,1.528
C4-N5,1.456
N5-C6,1.459
C6-C7,1.519
C7-N8,1.463
N8-C9,1.365
C9:N10,1.298
N10:C11,1.387
C11-C12,1.507
C12-C13,1.531
C12-C14,1.524
C12-C15,1.532
C11:C16,1.358
C16:S17,1.731
C7-C18,1.536
C18-C19,1.526
C19-N20,1.464
N20-C21,1.462
C21-C22,1.518
C22-O23,1.420
C18-C3,1.539
S17:C9,1.752

angle,value (degrees)
C1-C2-C3,114.2
C2-C3-C4,110.9
C2-C3-C18,112.4
C4-C3-C18,108.3
C3-C4-N5,110.9
C4-N5-C6,111.8
N5-C6-C7,106.9
C6-C7-N8,113.0
C6-C7-C18,110.4
N8-C7-C18,114.3
C7-N8-C9,121.4
N8-C9-N10,125.8
N8-C9-S17,119.5
N10-C9-S17,114.7

FC(F)(F)c1ccoc1S

bond,length (Å)
F1-C2,1.335
C2-F3,1.340
C2-F4,1.345
C2-C5,1.481
C5:C6,1.433
C6:C7,1.349
C7:O8,1.368
O8:C9,1.351
C9-S10,1.741
C9:C5,1.363

angle,value (degrees)
F1-C2-F3,107.1
F1-C2-F4,107.3
F1-C2-C5,111.1
F3-C2-F4,106.1
F3-C2-C5,112.7
F4-C2-C5,112.2
C2-C5-C6,126.4
C2-C5-C9,127.2
C6-C5-C9,106.4
C5-C6-C7,105.9
C6-C7-O8,110.4
C7-O8-C9,107.2
O8-C9-S10,114.3
O8-C9-C5,110.0

N[C@@H](Cc1ccccc1)C(=O)NCBr

bond,length (Å)
N1-C2,1.459
C2-C3,1.535
C3-C4,1.504
C4:C5,1.394
C5:C6,1.393
C6:C7,1.389
C7:C8,1.392
C8:C9,1.389
C2-C10,1.522
C10=O11,1.215
C10-N12,1.366
N12-C13,1.408
C13-Br14,1.979
C9:C4,1.397

angle,value (degrees)
N1-C2-C3,109.9
N1-C2-C10,111.6
C3-C2-C10,107.0
C2-C3-C4,111.9
C3-C4-C5,121.1
C3-C4-C9,120.3
C5-C4-C9,118.7
C4-C5-C6,120.8
C5-C6-C7,120.0
C6-C7-C8,119.7
C7-C8-C9,120.1
C8-C9-C4,120.7
C2-C10-O11,121.7
C2-C10-N12,114.8

COC(=O)[P@@H]CC1CC1

bond,length (Å)
C1-O2,1.435
O2-C3,1.343
C3=O4,1.206
C3-P5,1.850
P5-C6,1.843
C6-C7,1.504
C7-C8,1.502
C8-C9,1.506
C9-C7,1.501

angle,value (degrees)
C1-O2-C3,114.5
O2-C3-O4,123.7
O2-C3-P5,111.6
O4-C3-P5,124.5
C3-P5-C6,98.0
P5-C6-C7,115.8
C6-C7-C8,119.4
C6-C7-C9,118.9
C8-C7-C9,60.2
C7-C8-C9,59.8
C8-C9-C7,59.9

CC(=O)OCC(=O)c1cccc(CN)c1

bond,length (Å)
C1-C2,1.496
C2=O3,1.202
C2-O4,1.354
O4-C5,1.414
C5-C6,1.523
C6=O7,1.211
C6-C8,1.489
C8:C9,1.397
C9:C10,1.385
C10:C11,1.394
C11:C12,1.391
C12-C13,1.508
C13-N14,1.461
C12:C15,1.394
C15:C8,1.394

angle,value (degrees)
C1-C2-O3,126.1
C1-C2-O4,110.8
O3-C2-O4,123.1
C2-O4-C5,114.3
O4-C5-C6,110.6
C5-C6-O7,120.4
C5-C6-C8,117.5
O7-C6-C8,122.1
C6-C8-C9,118.3
C6-C8-C15,121.7
C9-C8-C15,119.9
C8-C9-C10,119.7
C9-C10-C11,120.1
C10-C11-C12,120.9